# Heats of reaction, calculated (isolated molecules, 298.15 K, from a machine-learned potential, ±0.6 kcal/mol)

| reaction | type | reaction enthalpy (kcal/mol) | ΔG (kcal/mol) |
| --- | --- | --- | --- |
| NCN1CCNCC1 + ClCl -> NCN1CCNCC1Cl + Cl | chlorination of a saturated carbon | -30.9 | -30.3 |
| CSC1CCC(C)NC1 + ClCl -> CSC1CNC(C)C(Cl)C1 + Cl | chlorination of a saturated carbon | -31.3 | -30.6 |
| C#Cc1cccc(OCC#N)c1 + ClCl -> C#Cc1cccc(OC(Cl)C#N)c1 + Cl | chlorination of a saturated carbon | -25.4 | -24.8 |
| CS(=O)(=O)CS(=O)(=O)NCC(N)=O + C -> CCNS(=O)(=O)CS(C)(=O)=O + NC=O | exchange of groups with methane | 7.6 | 4.5 |
| CC=CCC(C)(C)C + C -> C=CCC(C)(C)C + CC | exchange of groups with methane | 5.2 | 4.5 |
| FC1CCC2CCCC12 + ClCl -> FC1(Cl)CCC2CCCC21 + Cl | chlorination of a saturated carbon | -32.3 | -31.4 |
| COC(=O)CN(C)C=O + O -> CNCC(=O)OC + O=CO | hydrolysis of the C(=O)-N bond | 8.1 | 6.8 |
| C#Cc1ncccc1CC#N + O -> C#Cc1ncccc1CC(N)=O | addition of water to the C≡N bond | -20.7 | -9.1 |
| CC(=O)CC(O)Br + C -> CC(C)=O + CC(O)Br | exchange of groups with methane | 4.0 | 1.0 |
| CCN=CCC1CC1 + C -> CC1CC1 + CC=NCC | exchange of groups with methane | 2.4 | 0.4 |
| CS(=O)(=O)C1CC(F)CCC1=O + [H][H] -> CS(=O)(=O)C1CC(F)CCC1O | hydrogenation of the C=O bond | -19.4 | -9.9 |
| CC(C)CC(=O)NCC=O + O -> CC(C)CC(=O)O + NCC=O | hydrolysis of the C(=O)-N bond | 6.3 | 4.6 |